**Calculated tautomers (isolated molecules, 298.15 K, machine-learned potential, ±3 kJ/mol)**

tautomer A                            tautomer B                            ΔH (A to B) (kJ/mol)  ΔG (A to B) (kJ/mol)
O=[N+]([O-])c1ccc(CC(=NO)c2cccs2)cc1  O=NC(Cc1ccc([N+](=O)[O-])cc1)c1cccs1  82.2                  79.2